## Cross cut from lithium fluoride, Li18F18, calculated

Root-mean-square spreads of the atoms along three axes (Å): as cut 2.6 × 2.5 × 2.4, relaxed 2.1 × 2.1 × 1.6

Energy released: 21.6 eV, ±2%